## Reaction enthalpies from bond strengths, calculated (gas phase, 298.15 K, bond dissociation enthalpies in kJ/mol, ±2 kJ/mol)

NCCC#CCC(F)(F)F + hydrogen chloride (Cl) → NC(Cl)CC#CCC(F)(F)F + hydrogen ([H][H]); broken C-H in NCCC#CCC(F)(F)F 386.8, Cl-H in hydrogen chloride (Cl) 431.1; formed C-Cl in NC(Cl)CC#CCC(F)(F)F 342.4, H-H in hydrogen ([H][H]) 435.4; ΔH 817.9 - 777.8 = 40.1 kJ/mol